Computed enthalpies of isomers (gas phase, 298.15 K):

C11H13NO2 (±0.03 eV):

| isomer | ΔH relative to the lowest isomer listed (eV) |
| --- | --- |
| C#CCC[C@](O)(OC)c1ccncc1 | 1.717 |
| C#C[C@](O)(Cc1ccc(N)cc1)OC | 1.599 |
| C#CC[C@](O)(OC)c1ccc(N)cc1 | 1.426 |
| CO[C@](O)(C#N)Cc1ccc(C)cc1 | 0.158 |
| CO[C@](O)(CCC#N)c1ccccc1 | 0.006 |
| CO[C@](O)(CC#N)c1ccc(C)cc1 | 0.000 |

C16H28N2O3S2 (±0.014 eV):

| isomer | ΔH relative to the lowest isomer listed (eV) |
| --- | --- |
| C=C[C@H]1CC[C@](NCC#N)(SCC(C)(C)C[C@H](C)S(C)(=O)=O)O1 | 0.273 |
| C=C[C@H]1CC[C@@](NCC#N)(SCC(C)(C)C[C@@H](C)S(C)(=O)=O)O1 | 0.257 |
| C=C[C@H]1CC[C@@](NCC#N)(SCC(C)(C)C[C@H](C)S(C)(=O)=O)O1 | 0.180 |
| C=C[C@H]1CC[C@](NCC#N)(SCC(C)(C)C[C@@H](C)S(C)(=O)=O)O1 | 0.000 |

C12H15ClSi (±0.03 eV):

| isomer | ΔH relative to the lowest isomer listed (eV) |
| --- | --- |
| C[Si](C)(C)CC#Cc1ccc(Cl)cc1 | 0.091 |
| C[Si](C)(C)C=C=Cc1ccc(Cl)cc1 | 0.017 |
| C[Si](C)(C)C#CCc1ccc(Cl)cc1 | 0.000 |

C11H10N2O3 (±0.011 eV):

| isomer | ΔH relative to the lowest isomer listed (eV) |
| --- | --- |
| NC(=O)/C=C\C=C/c1ccc([N+](=O)[O-])cc1 | 0.180 |
| NC(=O)/C=C/C=C\c1ccc([N+](=O)[O-])cc1 | 0.112 |
| NC(=O)/C=C\C=C\c1ccc([N+](=O)[O-])cc1 | 0.029 |
| NC(=O)/C=C/C=C/c1ccc([N+](=O)[O-])cc1 | 0.000 |

C4H6N2O3 (±0.008 eV):

| isomer | ΔH relative to the lowest isomer listed (eV) |
| --- | --- |
| NC(=O)C/N=C\C(=O)O | 0.109 |
| NC(=O)C/N=C/C(=O)O | 0.000 |

C6H7N3O (±0.009 eV):

| isomer | ΔH relative to the lowest isomer listed (eV) |
| --- | --- |
| Cc1ncc(/C=N\O)cn1 | 0.058 |
| Cc1ncc(/C=N/O)cn1 | 0.000 |

C6H8N2OSi (±0.02 eV):

| isomer | ΔH relative to the lowest isomer listed (eV) |
| --- | --- |
| [SiH3]c1nccc([C@H]2CO2)n1 | 2.310 |
| NC(=O)c1ncccc1[SiH3] | 0.000 |

C5H10N2O4S (±0.02 eV):

| isomer | ΔH relative to the lowest isomer listed (eV) |
| --- | --- |
| O=[N+]([O-])CS(=O)(=O)NCC1CC1 | 4.852 |
| CN(C[N+](=O)[O-])C(=O)C[S@](C)=O | 3.984 |
| CS(=O)(=O)N1CC[C@H]([N+](=O)[O-])C1 | 3.789 |
| NS(=O)(=O)[C@H]1CCC[C@@H]1[N+](=O)[O-] | 3.273 |
| CC(=O)NC[C@H](N=O)S(C)(=O)=O | 3.090 |
| CS(=O)(=O)/C=N/OC(=O)CCN | 3.003 |
| CC(=O)N1CCO[C@H]1S(N)(=O)=O | 1.040 |
| CC(=O)NCNS(=O)(=O)CC=O | 0.895 |
| CC(=O)NCS(=O)(=O)NCC=O | 0.840 |
| CC(=O)CNS(=O)(=O)CC(N)=O | 0.432 |
| NS(=O)(=O)[C@H]1NCC[C@H]1C(=O)O | 0.425 |
| CS(=O)(=O)CNC(=O)CC(N)=O | 0.000 |